Conformers (calculated, gas phase, atoms numbered as in the SMILES, hydrogens last, from a machine-learned potential, ±0.1 kcal/mol)

N#C[C@@H]1CC[C@H]1Cl

| conformer | shape | relative energy (kcal/mol) |
| --- | --- | --- |
| 1 | differs in other angles | 0.00 |
| 2 | differs in other angles | 1.91 |

FC/C=C/[C@@H]1C[C@@H]1CCl

| conformer | shape | relative energy (kcal/mol) |
| --- | --- | --- |
| 1 | F1-C2-C3-C4 -121°; C3-C4-C5-C6 -22°; C6-C7-C8-Cl9 -152° | 0.00 |
| 2 | F1-C2-C3-C4 1°; C3-C4-C5-C6 -21°; C6-C7-C8-Cl9 -153° | 0.76 |
| 3 | F1-C2-C3-C4 -118°; C3-C4-C5-C6 -18°; C6-C7-C8-Cl9 79° | 0.83 |
| 4 | F1-C2-C3-C4 1°; C3-C4-C5-C6 147°; C6-C7-C8-Cl9 -158° | 1.85 |
| 5 | F1-C2-C3-C4 -120°; C3-C4-C5-C6 143°; C6-C7-C8-Cl9 86° | 2.82 |

FC/C=C/[C@@H]1C[C@H]1CCl

| conformer | shape | relative energy (kcal/mol) |
| --- | --- | --- |
| 1 | F1-C2-C3-C4 -120°; C3-C4-C5-C6 -21°; C6-C7-C8-Cl9 150° | 0.00 |
| 2 | F1-C2-C3-C4 0°; C3-C4-C5-C6 100°; C6-C7-C8-Cl9 153° | 0.52 |
| 3 | F1-C2-C3-C4 120°; C3-C4-C5-C6 90°; C6-C7-C8-Cl9 -82° | 0.57 |
| 4 | F1-C2-C3-C4 120°; C3-C4-C5-C6 37°; C6-C7-C8-Cl9 151° | 0.66 |
| 5 | F1-C2-C3-C4 119°; C3-C4-C5-C6 37°; C6-C7-C8-Cl9 -82° | 0.80 |

FC/C=C\[C@@H]1C[C@@H]1CCl

| conformer | shape | relative energy (kcal/mol) |
| --- | --- | --- |
| 1 | F1-C2-C3-C4 126°; C3-C4-C5-C6 165°; C6-C7-C8-Cl9 -154° | 0.00 |
| 2 | F1-C2-C3-C4 105°; C3-C4-C5-C6 -44°; C6-C7-C8-Cl9 -154° | 0.12 |
| 3 | F1-C2-C3-C4 123°; C3-C4-C5-C6 -159°; C6-C7-C8-Cl9 83° | 0.55 |
| 4 | F1-C2-C3-C4 -118°; C3-C4-C5-C6 144°; C6-C7-C8-Cl9 85° | 0.88 |
| 5 | F1-C2-C3-C4 109°; C3-C4-C5-C6 -45°; C6-C7-C8-Cl9 83° | 1.23 |

COC(=O)N(CC1CCCCC1)c1cc(N)c2c(C)nncc2c1

| conformer | shape | relative energy (kcal/mol) |
| --- | --- | --- |
| 1 | C1-O2-C3-O4 -1°; O2-C3-N5-C6 0°; C3-N5-C6-C7 83°; N5-C6-C7-C8 -174°; C3-N5-C13-C14 -44°; C6 on C7 equatorial | 0.00 |
| 2 | C1-O2-C3-O4 -1°; O2-C3-N5-C6 0°; C3-N5-C6-C7 80°; N5-C6-C7-C8 -176°; C3-N5-C13-C14 -44°; C6 on C7 equatorial | 0.26 |
| 3 | C1-O2-C3-O4 5°; O2-C3-N5-C6 14°; C3-N5-C6-C7 88°; N5-C6-C7-C8 -64°; C3-N5-C13-C14 22°; C6 on C7 equatorial | 0.37 |
| 4 | C1-O2-C3-O4 0°; O2-C3-N5-C6 3°; C3-N5-C6-C7 112°; N5-C6-C7-C8 174°; C3-N5-C13-C14 138°; C6 on C7 axial | 1.85 |
| 5 | C1-O2-C3-O4 0°; O2-C3-N5-C6 3°; C3-N5-C6-C7 79°; N5-C6-C7-C8 -177°; C3-N5-C13-C14 137°; C6 on C7 axial | 1.85 |

CS(=O)(=O)[C@@H](NC1CC1)C(=O)O

| conformer | shape | relative energy (kcal/mol) |
| --- | --- | --- |
| 1 | C1-S2-C5-N6 -176°; S2-C5-N6-C7 -91°; C5-N6-C7-C8 -150°; S2-C5-C10-O11 52°; C5-C10-O12-H23 1°; hydrogen bond O12-H···N6 1.91 Å | 0.00 |
| 2 | C1-S2-C5-N6 -171°; S2-C5-N6-C7 -114°; C5-N6-C7-C8 137°; S2-C5-C10-O11 63°; C5-C10-O12-H23 0°; hydrogen bond O12-H···N6 1.89 Å | 2.04 |
| 3 | C1-S2-C5-N6 165°; S2-C5-N6-C7 44°; C5-N6-C7-C8 151°; S2-C5-C10-O11 30°; C5-C10-O12-H23 7°; hydrogen bond O12-H···N6 1.99 Å | 3.25 |
| 4 | C1-S2-C5-N6 97°; S2-C5-N6-C7 -68°; C5-N6-C7-C8 -145°; S2-C5-C10-O11 106°; C5-C10-O12-H23 178° | 3.43 |